Computed isomers of C13H22FN3O (gas phase, 298.15 K, ±0.8 kcal/mol):

isomer: enthalpy above the lowest of these (kcal/mol)
CCC(=O)N1CC[C@@](F)([C@H](C)CN(C)C)[C@H]1C#N: 0.0
CCC[C@@](C)(CNO)[C@@H]1Cc2nc[nH]c2[C@@H](F)C1: 25.9